# Tautomeric equilibria, computed (isolated molecules, 298.15 K, from a machine-learned potential, ±0.02 eV)

tautomer A: tautomer B; ΔH (A to B) (eV); ΔG (A to B) (eV); B at equilibrium (%)
- CC(=O)NCOS(=O)(=O)O: CC(O)=NCOS(=O)(=O)O; 0.653; 0.651; <1
- CC(=O)NCOS(=O)(=O)O: C=C(O)NCOS(=O)(=O)O; 1.178; 1.190; <1